Calculated conformers (gas phase, atoms numbered as in the SMILES, hydrogens last, ±0.1 kcal/mol)

CC(=O)[C@@H]1CC[C@H]2CCC[C@H]21

conformer: shape | energy above the lowest (kcal/mol)
- 1: C1-C2-C4-C5 -167° | 0.00
- 2: C1-C2-C4-C5 -176° | 1.00
- 3: C1-C2-C4-C5 -56° | 1.02
- 4: C1-C2-C4-C5 43° | 1.69
- 5: C1-C2-C4-C5 57° | 2.06

CP(C)CO/C=C/S(C)(=O)=O

- 1: C1-P2-C4-O5 -51°; P2-C4-O5-C6 179°; C4-O5-C6-C7 0°; C6-C7-S8-C9 110° | 0.00
- 2: C1-P2-C4-O5 71°; P2-C4-O5-C6 79°; C4-O5-C6-C7 -1°; C6-C7-S8-C9 110° | 1.29
- 3: C1-P2-C4-O5 74°; P2-C4-O5-C6 180°; C4-O5-C6-C7 -1°; C6-C7-S8-C9 109° | 1.32
- 4: C1-P2-C4-O5 51°; P2-C4-O5-C6 97°; C4-O5-C6-C7 -174°; C6-C7-S8-C9 111° | 1.34
- 5: C1-P2-C4-O5 -51°; P2-C4-O5-C6 -179°; C4-O5-C6-C7 -176°; C6-C7-S8-C9 112° | 1.73